Calculated geometry (isolated molecules, Å, at the energy minimum)

16
C8H7N
C 0.6276 1.4792 0.7324
H -0.1706 2.4862 -0.9869
N 1.5307 3.6510 1.8220
C 1.1282 2.6810 1.3333
H -1.9292 -2.2939 -0.6989
C 0.8077 0.2521 1.3721
H -1.0328 0.4151 -2.0171
C 0.3192 -0.9058 0.7857
C -0.0379 1.5349 -0.4929
C -0.5207 0.3675 -1.0655
C -0.3538 -0.8665 -0.4360
H 0.4642 -1.8553 1.2834
H -0.3140 -2.9881 -0.7713
H -0.9374 -2.0501 -2.1316
C -0.9100 -2.1203 -1.0461
H 1.3288 0.2131 2.3174

Structure: Cc1ccc(C#N)cc1